Distorted molecules, calculated positions (Å) and forces (eV/Å, ±0.009). Atoms in the order of the SMILES, hydrogens last

# C#CCCN(C=O)CC(=O)O

Energy above the relaxed shape: 1.38 eV

C1: at (1.07, -0.92, -2.48); force (0.42, 0.17, 0.06)
C2: at (0.42, -1.32, -1.53); force (0.64, 0.94, -1.59)
C3: at (-0.47, -1.67, -0.46); force (4.55, -6.38, 0.71)
C4: at (-1.41, -0.73, -0.10); force (-1.53, 4.33, -1.13)
N5: at (-0.83, 0.52, 0.32); force (2.51, 3.30, -0.13)
C6: at (-0.67, 1.61, -0.57); force (-0.73, -2.32, 2.69)
O7: at (-0.03, 2.61, -0.29); force (0.44, 0.40, -0.26)
C8: at (-0.03, 0.66, 1.61); force (-3.56, -4.17, -0.89)
C9: at (1.40, 0.33, 1.52); force (2.64, 1.25, -1.41)
O10: at (1.95, -0.66, 1.94); force (-0.60, 0.88, -0.24)
O11: at (2.10, 1.34, 0.83); force (-0.76, -1.68, 0.98)
H12: at (1.75, -0.54, -3.25); force (-0.76, -0.47, 0.74)
H13: at (-0.93, -2.68, -0.76); force (0.25, 1.24, 0.50)
H14: at (0.22, -1.95, 0.44); force (-1.22, 0.39, -1.34)
H15: at (-1.96, -0.47, -1.00); force (-0.75, -0.01, 0.24)
H16: at (-1.99, -1.00, 0.69); force (-2.03, -1.23, 1.73)
H17: at (-1.30, 1.47, -1.39); force (-0.54, 0.20, -1.51)
H18: at (-0.56, -0.08, 2.27); force (0.81, 0.61, -0.29)
H19: at (-0.29, 1.59, 1.94); force (0.04, 2.58, 0.95)
H20: at (1.44, 1.95, 0.44); force (0.20, -0.02, 0.22)

Bond to hydrogen, length, relaxed length, force on H away from its neighbour:
C1–H12 1.10 1.06 -1.16
C3–H13 1.15 1.10 -1.32
C3–H14 1.17 1.10 -1.85
C4–H15 1.09 1.09 0.18
C4–H16 1.02 1.09 2.83
C6–H17 1.04 1.09 1.49
C8–H18 1.12 1.08 -0.95
C8–H19 1.02 1.09 2.65
O11–H20 0.98 0.98 -0.23

# C=C[C@H](O/C=C/c1ccc(OC)cc1)[S@](C)=O

Energy above the relaxed shape: 5.83 eV

C1: at (2.21, -4.41, -1.48); force (4.29, 0.13, -3.42)
C2: at (1.09, -4.18, -0.85); force (-2.55, -2.48, -0.60)
C3: at (0.62, -2.88, -0.39); force (-1.98, -1.87, -0.08)
O4: at (1.54, -1.92, -0.48); force (0.60, 4.13, 0.27)
C5: at (1.07, -0.49, -0.45); force (-3.12, -7.58, -0.20)
C6: at (-0.20, -0.15, -0.42); force (1.46, 2.06, 1.74)
C7: at (-0.36, 1.33, -0.30); force (-3.75, -2.31, 0.47)
C8: at (0.33, 2.26, -0.94); force (5.33, -5.02, -2.41)
C9: at (0.03, 3.52, -0.95); force (-3.05, 6.37, 1.18)
C10: at (-1.11, 4.00, -0.25); force (0.70, -4.96, 0.93)
O11: at (-1.35, 5.25, -0.25); force (-0.46, 3.93, -0.26)
C12: at (-2.49, 5.87, 0.36); force (-2.65, -2.48, -1.88)
C13: at (-1.86, 2.91, 0.49); force (-3.08, 18.94, -0.39)
C14: at (-1.55, 1.80, 0.30); force (3.72, -17.36, -0.06)
S15: at (0.12, -3.21, 1.34); force (0.35, 2.42, 2.51)
C16: at (1.72, -3.74, 2.05); force (-3.95, -1.65, 1.78)
O17: at (-0.75, -4.37, 1.46); force (-1.10, -1.45, -0.56)
H18: at (2.50, -5.46, -1.98); force (-0.75, 2.57, 1.50)
H19: at (2.94, -3.46, -1.80); force (-1.94, -2.79, 1.12)
H20: at (0.31, -5.03, -0.75); force (1.54, 1.61, 0.13)
H21: at (-0.35, -2.67, -0.91); force (0.53, 0.15, 0.34)
H22: at (1.88, 0.00, -0.56); force (5.23, 3.72, -0.92)
H23: at (-0.80, -0.79, 0.19); force (-1.24, -0.39, -0.45)
H24: at (1.27, 1.89, -1.49); force (-1.50, 0.88, 0.64)
H25: at (0.58, 4.26, -1.46); force (0.71, 0.56, -0.62)
H26: at (-2.53, 6.97, 0.18); force (0.35, -1.26, 0.04)
H27: at (-3.52, 5.29, -0.12); force (2.56, 1.90, 1.18)
H28: at (-2.51, 5.58, 1.40); force (0.00, 0.32, 0.68)
H29: at (-2.77, 3.23, 0.90); force (-0.90, 0.15, 0.92)
H30: at (-2.17, 1.06, 0.86); force (0.50, 0.04, -0.84)
H31: at (2.33, -2.99, 1.83); force (3.34, 2.69, -1.29)
H32: at (1.61, -3.78, 3.17); force (-0.23, -0.23, -1.41)
H33: at (1.79, -4.68, 1.56); force (1.03, -0.75, -0.03)

Bond to hydrogen, length, relaxed length, force on H away from its neighbour:
C1–H18 1.20 1.08 -3.06
C1–H19 1.24 1.08 -3.57
C2–H20 1.16 1.08 -2.21
C3–H21 1.12 1.09 -0.59
C5–H22 0.95 1.07 6.46
C6–H23 1.07 1.08 0.67
C8–H24 1.15 1.08 -1.81
C9–H25 1.05 1.08 1.06
C12–H26 1.12 1.09 -1.26
C12–H27 1.28 1.09 -3.37
C12–H28 1.08 1.09 0.57
C13–H29 1.05 1.08 1.19
C14–H30 1.12 1.08 -0.73
C16–H31 0.99 1.09 4.38
C16–H32 1.13 1.08 -1.37
C16–H33 1.06 1.08 0.75